Conformers, calculated (isolated molecules, atoms numbered as in the SMILES, hydrogens last, from a machine-learned potential, ±0.4 kJ/mol)

**C#Cc1ccc(Br)c(/N=C\[C@@H]2CCCS[C@@H](C(C)C)C2)n1**

| conformer | shape | relative energy (kJ/mol) |
| --- | --- | --- |
| 1 | C6-C8-N9-C10 91°; N9-C10-C11-C12 -161°; S15-C16-C17-C18 -66° | 0.00 |
| 2 | C6-C8-N9-C10 91°; N9-C10-C11-C12 -159°; S15-C16-C17-C18 177° | 2.32 |
| 3 | C6-C8-N9-C10 108°; N9-C10-C11-C12 -145°; S15-C16-C17-C18 178° | 3.47 |
| 4 | C6-C8-N9-C10 125°; N9-C10-C11-C12 96°; S15-C16-C17-C18 179° | 5.36 |
| 5 | C6-C8-N9-C10 112°; N9-C10-C11-C12 -80°; S15-C16-C17-C18 -65° | 6.31 |

**C#Cc1ccc(Br)c(/N=C\[C@@H]2CCCS[C@H](C(C)C)C2)n1**

| conformer | shape | relative energy (kJ/mol) |
| --- | --- | --- |
| 1 | C6-C8-N9-C10 123°; N9-C10-C11-C12 -137°; S15-C16-C17-C18 -61° | 0.00 |
| 2 | C6-C8-N9-C10 115°; N9-C10-C11-C12 -131°; S15-C16-C17-C18 -67° | 8.90 |
| 3 | C6-C8-N9-C10 119°; N9-C10-C11-C12 -128°; S15-C16-C17-C18 67° | 9.52 |
| 4 | C6-C8-N9-C10 -119°; N9-C10-C11-C12 -156°; S15-C16-C17-C18 157° | 11.38 |

**CC(C)(C)[C@H]1CC[C@@H]([N+](=O)[O-])CC1**

| conformer | shape | relative energy (kJ/mol) |
| --- | --- | --- |
| 1 | C1-C2-C5-C6 -63°; C7-C8-N9-O10 -118°; C2 on C5 equatorial; N9 on C8 axial | 0.00 |
| 2 | C1-C2-C5-C6 167°; C7-C8-N9-O10 -131° | 13.43 |
| 3 | C1-C2-C5-C6 168°; C7-C8-N9-O10 66° | 14.46 |

**CC(C)(C)[C@H]1CC[C@H]([N+](=O)[O-])CC1**

| conformer | shape | relative energy (kJ/mol) |
| --- | --- | --- |
| 1 | C1-C2-C5-C6 176°; C7-C8-N9-O10 120°; C2 on C5 equatorial; N9 on C8 equatorial | 0.00 |
| 2 | C1-C2-C5-C6 67°; C7-C8-N9-O10 124° | 22.09 |
| 3 | C1-C2-C5-C6 75°; C7-C8-N9-O10 -175°; C2 on C5 axial; N9 on C8 axial | 22.66 |
| 4 | C1-C2-C5-C6 -69°; C7-C8-N9-O10 -104° | 22.97 |

**NC(=O)CNC(=O)CCO**

| conformer | shape | relative energy (kJ/mol) |
| --- | --- | --- |
| 1 | H11-N1-C2-O3 -8°; N1-C2-C4-N5 -155°; C2-C4-N5-C6 62°; C4-N5-C6-O7 18°; N5-C6-C8-C9 83°; hydrogen bond O10-H···O3 1.91 Å | 0.00 |
| 2 | H11-N1-C2-O3 0°; N1-C2-C4-N5 -178°; C2-C4-N5-C6 173°; C4-N5-C6-O7 4°; N5-C6-C8-C9 -161°; hydrogen bond O10-H···O7 2.02 Å | 5.87 |
| 3 | H11-N1-C2-O3 -178°; N1-C2-C4-N5 -67°; C2-C4-N5-C6 83°; C4-N5-C6-O7 1°; N5-C6-C8-C9 -149°; hydrogen bond N1-H···O7 2.06 Å; hydrogen bond O10-H···O7 2.03 Å | 5.92 |
| 4 | H11-N1-C2-O3 0°; N1-C2-C4-N5 -62°; C2-C4-N5-C6 83°; C4-N5-C6-O7 -2°; N5-C6-C8-C9 37°; hydrogen bond N1-H···O7 2.02 Å; hydrogen bond N5-H···O10 2.01 Å | 10.37 |
| 5 | H11-N1-C2-O3 6°; N1-C2-C4-N5 -8°; C2-C4-N5-C6 91°; C4-N5-C6-O7 7°; N5-C6-C8-C9 110°; hydrogen bond N1-H···O10 2.16 Å | 11.02 |

**C[C@@H](Cc1ccc(C(F)(F)F)cc1)N=O**

| conformer | shape | relative energy (kJ/mol) |
| --- | --- | --- |
| 1 | C1-C2-C3-C4 -176°; C2-C3-C4-C5 87°; C6-C7-C8-F9 85°; C1-C2-N14-O15 115° | 0.00 |
| 2 | C1-C2-C3-C4 -177°; C2-C3-C4-C5 89°; C6-C7-C8-F9 -17°; C1-C2-N14-O15 111° | 0.05 |
| 3 | C1-C2-C3-C4 -66°; C2-C3-C4-C5 -79°; C6-C7-C8-F9 139°; C1-C2-N14-O15 -5° | 0.24 |
| 4 | C1-C2-C3-C4 -65°; C2-C3-C4-C5 -75°; C6-C7-C8-F9 -31°; C1-C2-N14-O15 -118° | 0.31 |
| 5 | C1-C2-C3-C4 55°; C2-C3-C4-C5 81°; C6-C7-C8-F9 92°; C1-C2-N14-O15 2° | 0.50 |